## Acidities, calculated (gas phase, 298.15 K, from a machine-learned potential, ±2 kJ/mol)

### CC(=O)Oc1ccccc1F

ion formed: atom, deprotonation enthalpy (kJ/mol)
[CH2-]C(=O)Oc1ccccc1F: C, 1520

### CC(=O)Oc1ccccc1N

CC(=O)Oc1ccccc1[NH-]: N, 1501
[CH2-]C(=O)Oc1ccccc1N: C, 1508

### CC(=O)Oc1ccccc1N(C)C

[CH2-]C(=O)Oc1ccccc1N(C)C: C, 1524

### CC(=O)Oc1ccccc1S

CC(=O)Oc1ccccc1[S-]: S, 1394
[CH2-]C(=O)Oc1ccccc1S: C, 1495

### CC(=O)Oc1ccccc1S(C)(=O)=O

[CH2-]C(=O)Oc1ccccc1S(C)(=O)=O: C, 1475
[CH2-]S(=O)(=O)c1ccccc1OC(C)=O: C, 1503

### CC(=O)Oc1ccccc1[N+](=O)[O-]

[CH2-]C(=O)Oc1ccccc1[N+](=O)[O-]: C, 1486

### CC(=O)c1ccccc1C

[CH2-]C(=O)c1ccccc1C: C, 1514

### CC(=O)c1ccccc1C(C)(C)C

[CH2-]C(=O)c1ccccc1C(C)(C)C: C, 1500